Calculated reaction energies (gas phase, 298.15 K, ±0.5 to 1.2 kcal/mol)

reaction,type,ΔH (kcal/mol)
CC(=O)SCc1ccccc1 + O[N+](=O)[O-] -> CC(=O)SCc1cccc([N+](=O)[O-])c1 + O,nitration of the aromatic ring with nitric acid,-30.7
CC(=O)SCc1ccccc1 + C -> CSC(C)=O + Cc1ccccc1,exchange of groups with methane,3.3
CC(=O)SCc1ccccc1 + OO -> CC(=O)S(=O)Cc1ccccc1 + O,oxidation of the sulfur atom with hydrogen peroxide,-43.7
CC(=O)SCc1ccccc1 + ClCl -> CC(=O)SC(Cl)c1ccccc1 + Cl,chlorination of a saturated carbon,-25.5
COC(O)CS(C)=O + C -> CCS(C)=O + COCO,exchange of groups with methane,9.8
COC(O)CS(C)=O -> COC=CS(C)=O + O,loss of water,17.6
COC(O)CS(C)=O + ClCl -> COC(O)(Cl)CS(C)=O + Cl,chlorination of a saturated carbon,-33.2
COC(O)CS(C)=O + C -> COC(C)O + CS(C)=O,exchange of groups with methane,4.8
C=CC(CSc1cnncn1)(P(C)CCC)C(C)(C)c1nnns1 + O -> CCCP(C)C(CCO)(CSc1cnncn1)C(C)(C)c1nnns1,addition of water to the C=C bond,-2.5
C=CC(CSc1cnncn1)(P(C)CCC)C(C)(C)c1nnns1 + Br -> CCCP(C)C(CSc1cnncn1)(C(C)Br)C(C)(C)c1nnns1,addition of hydrogen bromide to the C=C bond,-5.8
C=CC(CSc1cnncn1)(P(C)CCC)C(C)(C)c1nnns1 + ClCl -> C=CC(CSc1cnncn1)(P(C)CCCCl)C(C)(C)c1nnns1 + Cl,chlorination of a saturated carbon,-28.6
C=CC(CSc1cnncn1)(P(C)CCC)C(C)(C)c1nnns1 + BrBr -> CCCP(C)C(CSc1cnncn1)(C(Br)CBr)C(C)(C)c1nnns1,addition of bromine to the C=C bond,-14.6
N#CCCCCCC(F)(F)F + O -> NC(=O)CCCCCC(F)(F)F,addition of water to the C≡N bond,-17.2
N#CCCCCCC(F)(F)F + ClCl -> N#CCCCCC(Cl)C(F)(F)F + Cl,chlorination of a saturated carbon,-25.0
N#CCCCCCC(F)(F)F + C -> CCCCCCC#N + FC(F)F,exchange of groups with methane,10.0
N#CCCCCCC(F)(F)F + C -> C#N + CCCCCCC(F)(F)F,exchange of groups with methane,10.0
CC(=O)c1ccccc1C#N + CN -> CN=C(C)c1ccccc1C#N + O,imine formation with methylamine,-2.0
CC(=O)c1ccccc1C#N + ClCl -> N#Cc1ccccc1C(=O)CCl + Cl,chlorination of a saturated carbon,-24.3
CC(=O)c1ccccc1C#N + CO -> COC(C)(O)c1ccccc1C#N,addition of methanol to the carbonyl group,-9.3
CC(=O)c1ccccc1C#N + NO -> CC(=NO)c1ccccc1C#N + O,oxime formation,-11.1
OCCC1(CCO)CC1 + C -> CCC1(CCO)CC1 + CO,exchange of groups with methane,7.2
OCCC1(CCO)CC1 + ClCl -> OCCC1(C(Cl)CO)CC1 + Cl,chlorination of a saturated carbon,-31.6
OCCC1(CCO)CC1 + [H][H] -> CC(C)(CCO)CCO,opening of the three-membered ring with hydrogen,-32.8
OCCC1(CCO)CC1 + [H][H] -> CCC(CCO)CCO,opening of the three-membered ring with hydrogen,-31.3